Effects of one substituent, computed (isolated molecules, 298.15 K, ±2 kJ/mol):

**Deprotonation enthalpy**

substituent,molecule,product,deprotonation enthalpy (kJ/mol)
4-fluorophenyl,O=C(CO)C(O)c1ccc(F)cc1,O=C(C[O-])C(O)c1ccc(F)cc1,1448.6
4-(trifluoromethyl)phenyl,O=C(CO)C(O)c1ccc(C(F)(F)F)cc1,O=C(C[O-])C(O)c1ccc(C(F)(F)F)cc1,1462.3
4-pyridyl,O=C(CO)C(O)c1ccncc1,O=C(C[O-])C(O)c1ccncc1,1467.3
amino,NC(O)C(=O)CO,NC(O)C(=O)C[O-],1472.2
isopropyl,CC(C)C(O)C(=O)CO,CC(C)C(O)C(=O)C[O-],1472.4
difluoromethyl,O=C(CO)C(O)C(F)F,O=C(C[O-])C(O)C(F)F,1474.1
methyl,CC(O)C(=O)CO,CC(O)C(=O)C[O-],1475.8
H,O=C(CO)CO,O=C(C[O-])CO,1477.6
chloromethyl,O=C(CO)C(O)CCl,O=C(C[O-])C(O)CCl,1483.5
2-hydroxyethyl,O=C(CO)C(O)CCO,O=C(C[O-])C(O)CCO,1489.9
benzyl,O=C(CO)C(O)Cc1ccccc1,O=C(C[O-])C(O)Cc1ccccc1,1490.4
4-methylphenyl,Cc1ccc(C(O)C(=O)CO)cc1,Cc1ccc(C(O)C(=O)C[O-])cc1,1492.1
dimethylphosphino,CP(C)C(O)C(=O)CO,CP(C)C(O)C(=O)C[O-],1497.4
hydroxymethyl,O=C(CO)C(O)CO,O=C(C[O-])C(O)CO,1498.5
aminomethyl,NCC(O)C(=O)CO,NCC(O)C(=O)C[O-],1503.0
allyl,C=CCC(O)C(=O)CO,C=CCC(O)C(=O)C[O-],1503.8
cyclopropyl,O=C(CO)C(O)C1CC1,O=C(C[O-])C(O)C1CC1,1505.3
methylthio,CSC(O)C(=O)CO,CSC(O)C(=O)C[O-],1507.3
2-furyl,O=C(CO)C(O)c1ccco1,O=C(C[O-])C(O)c1ccco1,1512.3
methoxy,COC(O)C(=O)CO,COC(O)C(=O)C[O-],1514.7

**Proton affinity**

substituent,molecule,product,proton affinity (kJ/mol)
fluoro,O=C(OCF)C(O)[N+](=O)[O-],O=C([OH+]CF)C(O)[N+](=O)[O-],675.6
chloro,O=C(OCCl)C(O)[N+](=O)[O-],O=C([OH+]CCl)C(O)[N+](=O)[O-],681.0
bromo,O=C(OCBr)C(O)[N+](=O)[O-],O=C([OH+]CBr)C(O)[N+](=O)[O-],682.5
H,COC(=O)C(O)[N+](=O)[O-],C[OH+]C(=O)C(O)[N+](=O)[O-],696.1
ethynyl,C#CCOC(=O)C(O)[N+](=O)[O-],C#CC[OH+]C(=O)C(O)[N+](=O)[O-],697.2
mercapto,O=C(OCS)C(O)[N+](=O)[O-],O=C([OH+]CS)C(O)[N+](=O)[O-],703.2
methyl,CCOC(=O)C(O)[N+](=O)[O-],CC[OH+]C(=O)C(O)[N+](=O)[O-],709.0
formyl,O=CCOC(=O)C(O)[N+](=O)[O-],O=CC[OH+]C(=O)C(O)[N+](=O)[O-],715.3
vinyl,C=CCOC(=O)C(O)[N+](=O)[O-],C=CC[OH+]C(=O)C(O)[N+](=O)[O-],715.9
ethyl,CCCOC(=O)C(O)[N+](=O)[O-],CCC[OH+]C(=O)C(O)[N+](=O)[O-],717.2
carboxy,O=C(O)COC(=O)C(O)[N+](=O)[O-],O=C(O)C[OH+]C(=O)C(O)[N+](=O)[O-],717.8
isopropyl,CC(C)COC(=O)C(O)[N+](=O)[O-],CC(C)C[OH+]C(=O)C(O)[N+](=O)[O-],723.2
tert-butyl,CC(C)(C)COC(=O)C(O)[N+](=O)[O-],CC(C)(C)C[OH+]C(=O)C(O)[N+](=O)[O-],724.5
cyclopropyl,O=C(OCC1CC1)C(O)[N+](=O)[O-],O=C([OH+]CC1CC1)C(O)[N+](=O)[O-],727.2
phenyl,O=C(OCc1ccccc1)C(O)[N+](=O)[O-],O=C([OH+]Cc1ccccc1)C(O)[N+](=O)[O-],732.3
hydroxymethyl,O=C(OCCO)C(O)[N+](=O)[O-],O=C([OH+]CCO)C(O)[N+](=O)[O-],739.0
benzyl,O=C(OCCc1ccccc1)C(O)[N+](=O)[O-],O=C([OH+]CCc1ccccc1)C(O)[N+](=O)[O-],741.4

substituent,molecule,product,proton affinity (kJ/mol)
cyano,N#CC1CCN(Cl)C(=O)C1,N#CC1CCN(Cl)C(=[OH+])C1,862.4
nitro,O=C1CC([N+](=O)[O-])CCN1Cl,O=[N+]([O-])C1CCN(Cl)C(=[OH+])C1,865.5
fluoro,O=C1CC(F)CCN1Cl,[OH+]=C1CC(F)CCN1Cl,876.5
acetoxy,CC(=O)OC1CCN(Cl)C(=O)C1,CC(=O)OC1CCN(Cl)C(=[OH+])C1,884.1
mercapto,O=C1CC(S)CCN1Cl,[OH+]=C1CC(S)CCN1Cl,885.1
formyl,O=CC1CCN(Cl)C(=O)C1,O=CC1CCN(Cl)C(=[OH+])C1,885.8
methylsulfonyl,CS(=O)(=O)C1CCN(Cl)C(=O)C1,CS(=O)(=O)C1CCN(Cl)C(=[OH+])C1,889.6
ethynyl,C#CC1CCN(Cl)C(=O)C1,C#CC1CCN(Cl)C(=[OH+])C1,890.7
H,O=C1CCCCN1Cl,[OH+]=C1CCCCN1Cl,891.3
methyl,CC1CCN(Cl)C(=O)C1,CC1CCN(Cl)C(=[OH+])C1,894.6
vinyl,C=CC1CCN(Cl)C(=O)C1,C=CC1CCN(Cl)C(=[OH+])C1,894.9
methoxy,COC1CCN(Cl)C(=O)C1,COC1CCN(Cl)C(=[OH+])C1,897.5
ethyl,CCC1CCN(Cl)C(=O)C1,CCC1CCN(Cl)C(=[OH+])C1,897.7
dimethylamino,CN(C)C1CCN(Cl)C(=O)C1,CN(C)C1CCN(Cl)C(=[OH+])C1,900.9
amino,NC1CCN(Cl)C(=O)C1,NC1CCN(Cl)C(=[OH+])C1,902.7
methoxycarbonyl,COC(=O)C1CCN(Cl)C(=O)C1,COC(=O)C1CCN(Cl)C(=[OH+])C1,903.6
acetyl,CC(=O)C1CCN(Cl)C(=O)C1,CC(=O)C1CCN(Cl)C(=[OH+])C1,904.3
acetamido,CC(=O)NC1CCN(Cl)C(=O)C1,CC(=O)NC1CCN(Cl)C(=[OH+])C1,908.1
aminomethyl,NCC1CCN(Cl)C(=O)C1,NCC1CCN(Cl)C(=[OH+])C1,909.9
carbamoyl,NC(=O)C1CCN(Cl)C(=O)C1,NC(=O)C1CCN(Cl)C(=[OH+])C1,910.7